**Calculated vibrations (gas phase, harmonic)**

**C/N=C(/CC#N)C(N)=O, C5H7N3O**

Frequencies (harmonic, cm-1): 26, 61, 110, 125, 203, 259, 278, 284, 355, 371, 458, 477, 511, 597, 723, 743, 786, 920, 938, 1060, 1106, 1121, 1129, 1203, 1244, 1317, 1385, 1445, 1462, 1487, 1510, 1640, 1725, 1755, 2294, 3039, 3066, 3122, 3130, 3134, 3579, 3716
Zero-point energy: 77.0 kcal/mol
Entropy at 298.15 K (vibrations below 60 cm^-1 counted as 60): 408.8 J/(mol K)
Rotational constants (GHz): 2.368, 1.277, 0.992

**S[C@H]1O[C@@H]1Cl, C2H3ClOS**

Frequencies (harmonic, cm-1): 176, 197, 260, 341, 458, 758, 778, 828, 899, 1000, 1107, 1141, 1274, 1293, 1400, 2705, 3178, 3182
Zero-point energy: 30.0 kcal/mol
Entropy at 298.15 K (vibrations below 60 cm^-1 counted as 60): 319.5 J/(mol K)
Rotational constants (GHz): 10.804, 1.481, 1.381

**C/N=C(\CC1CC1)c1ccc(Cl)cc1, C12H14ClN**

Frequencies (harmonic, cm-1): 22, 55, 59, 77, 87, 137, 152, 210, 270, 272, 322, 326, 351, 401, 416, 480, 496, 509, 630, 641, 676, 731, 772, 786, 811, 838, 846, 861, 898, 965, 966, 975, 997, 1022, 1033, 1050, 1077, 1090, 1096, 1120, 1124, 1139, 1146, 1164, 1198, 1202, 1230, 1255, 1307, 1312, 1326, 1335, 1421, 1426, 1431, 1474, 1487, 1504, 1518, 1524, 1531, 1612, 1641, 1690, 3019, 3046, 3086, 3106, 3130, 3143, 3150, 3170, 3198, 3205, 3215, 3220, 3230, 3243
Zero-point energy: 145.4 kcal/mol
Entropy at 298.15 K (vibrations below 60 cm^-1 counted as 60): 494.2 J/(mol K)
Rotational constants (GHz): 1.182, 0.291, 0.251

**CNc1cc(F)ncc1CN, C7H10FN3**

Frequencies (harmonic, cm-1): 94, 125, 148, 188, 202, 242, 258, 271, 350, 396, 419, 477, 512, 544, 590, 687, 704, 746, 768, 802, 840, 875, 954, 989, 1017, 1046, 1096, 1153, 1173, 1178, 1220, 1232, 1290, 1299, 1328, 1387, 1419, 1452, 1483, 1494, 1501, 1512, 1530, 1576, 1642, 1653, 1666, 3008, 3014, 3058, 3085, 3144, 3163, 3233, 3499, 3516, 3587
Zero-point energy: 108.4 kcal/mol
Entropy at 298.15 K (vibrations below 60 cm^-1 counted as 60): 410.1 J/(mol K)
Rotational constants (GHz): 1.610, 0.879, 0.590

**C=C[C@H]([SiH3])N/C=C/CC#N, C7H12N2Si**

Frequencies (harmonic, cm-1): 38, 61, 90, 98, 138, 162, 180, 200, 230, 278, 338, 352, 364, 430, 524, 552, 595, 642, 662, 718, 767, 853, 877, 929, 933, 945, 953, 959, 963, 979, 1004, 1018, 1056, 1124, 1175, 1238, 1254, 1297, 1319, 1336, 1348, 1384, 1446, 1484, 1527, 1684, 1730, 2245, 2261, 2268, 2299, 3014, 3041, 3073, 3144, 3156, 3174, 3190, 3245, 3616
Zero-point energy: 108.6 kcal/mol
Entropy at 298.15 K (vibrations below 60 cm^-1 counted as 60): 460.3 J/(mol K)
Rotational constants (GHz): 2.329, 0.484, 0.448